Calculated bond dissociation enthalpy by substituent (gas phase, 298.15 K, ±0.02 eV)

substituent: molecule, product, bond dissociation enthalpy (eV)
acetoxy: CC(=O)OCC(O)(O)N(C)C, CC(=O)OC[C](O)N(C)C + [OH], 4.189
chloro: CN(C)C(O)(O)CCl, CN(C)[C](O)CCl + [OH], 4.292
dihydroxyboryl: CN(C)C(O)(O)CB(O)O, CN(C)[C](O)CB(O)O + [OH], 4.302
methoxycarbonyl: COC(=O)CC(O)(O)N(C)C, COC(=O)C[C](O)N(C)C + [OH], 4.319
oxiranyl: CN(C)C(O)(O)CC1CO1, CN(C)[C](O)CC1CO1 + [OH], 4.323
H: CN(C)C(C)(O)O, C[C](O)N(C)C + [OH], 4.336
dimethylphosphino: CN(C)C(O)(O)CP(C)C, CN(C)[C](O)CP(C)C + [OH], 4.344
hydroxy: CN(C)C(O)(O)CO, CN(C)[C](O)CO + [OH], 4.379